## Calculated bond lengths and angles (isolated molecules, atoms numbered as in the SMILES, hydrogens last)

### BCc1cccs1

bond: length (Å)
B1-C2: 1.561
C2-C3: 1.507
C3:C4: 1.377
C4:C5: 1.420
C5:C6: 1.366
C6:S7: 1.711
S7:C3: 1.723

angle: value (degrees)
B1-C2-C3: 87.6
C2-C3-C4: 127.3
C2-C3-S7: 121.9
C4-C3-S7: 110.4
C3-C4-C5: 113.1
C4-C5-C6: 112.3
C5-C6-S7: 111.7
C6-S7-C3: 92.5

### BCc1ccncc1

bond: length (Å)
B1-C2: 1.564
C2-C3: 1.512
C3:C4: 1.395
C4:C5: 1.389
C5:N6: 1.335
N6:C7: 1.335
C7:C8: 1.389
C8:C3: 1.395

angle: value (degrees)
B1-C2-C3: 96.5
C2-C3-C4: 121.4
C2-C3-C8: 121.5
C4-C3-C8: 117.0
C3-C4-C5: 119.3
C4-C5-N6: 123.9
C5-N6-C7: 116.6
N6-C7-C8: 123.9
C7-C8-C3: 119.3

### BrBCBr

bond: length (Å)
Br1-B2: 1.903
B2-C3: 1.554
C3-Br4: 1.971

angle: value (degrees)
Br1-B2-C3: 119.8
B2-C3-Br4: 95.1

### BrCBOc1ccccc1

bond: length (Å)
Br1-C2: 1.966
C2-B3: 1.566
B3-O4: 1.353
O4-C5: 1.380
C5:C6: 1.388
C6:C7: 1.389
C7:C8: 1.391
C8:C9: 1.390
C9:C10: 1.391
C10:C5: 1.388

angle: value (degrees)
Br1-C2-B3: 100.2
C2-B3-O4: 117.0
B3-O4-C5: 122.2
O4-C5-C6: 117.8
O4-C5-C10: 121.0
C6-C5-C10: 121.2
C5-C6-C7: 119.2
C6-C7-C8: 120.4
C7-C8-C9: 119.7
C8-C9-C10: 120.5
C9-C10-C5: 119.1